S10 clusters (±0.5 kcal/mol), calculated:

| isomer | shape | neighbours per atom | mean bond (Å) | relative energy (kcal/mol) |
| --- | --- | --- | --- | --- |
| A | flattened | 2.0 | 2.05 | 0 |
| B | flattened | 2.0 | 2.05 | 2 |
| C | compact | 2.0 | 2.06 | 7 |
| D | flattened | 2.0 | 2.06 | 8 |
| E | flattened | 2.0 | 2.06 | 9 |
| F | flattened | 2.0 | 2.06 | 10 |

Isomer A (Å):
atom,x,y,z
S,-1.776,-0.383,-0.010
S,-0.945,2.721,0.981
S,2.748,0.035,0.630
S,1.787,2.754,-0.819
S,0.441,-1.794,1.945
S,-1.524,-1.281,1.834
S,1.786,0.701,-1.044
S,-0.167,3.319,-0.837
S,-2.478,1.477,0.456
S,1.473,-0.026,2.225

Isomer B (Å):
atom,x,y,z
S,-0.837,-2.517,-0.631
S,-0.928,2.607,0.981
S,-0.066,2.082,-2.249
S,-2.014,-0.362,1.564
S,1.088,-1.840,-0.835
S,-0.372,0.827,1.864
S,0.431,3.013,-0.478
S,-2.021,-0.868,-0.415
S,1.102,-1.058,-2.744
S,1.595,0.910,-2.601

Isomer C (Å):
S 2.058 -0.397 -0.751
S -0.675 2.719 0.270
S 0.613 1.848 -2.668
S -2.056 -0.210 0.549
S 0.616 -2.008 -0.763
S -0.453 0.961 1.267
S 0.937 2.960 -0.996
S -2.023 -0.080 -1.427
S -0.697 -1.617 -2.175
S 2.122 0.377 -2.574